Geometry and vibrations, calculated (gas phase, Å, at the energy minimum)

NCN1C[C@]23CC[C@](S)(C=O)C[C@@H]2C[C@H]13, C11H18N2OS:

Frequencies (harmonic, cm-1): 53, 61, 86, 120, 136, 168, 187, 230, 255, 278, 281, 303, 335, 341, 362, 377, 421, 440, 474, 496, 530, 560, 609, 656, 706, 763, 800, 811, 840, 873, 888, 897, 928, 931, 940, 960, 965, 996, 1018, 1031, 1065, 1081, 1114, 1124, 1143, 1150, 1154, 1161, 1168, 1181, 1199, 1231, 1250, 1263, 1266, 1272, 1286, 1312, 1314, 1325, 1349, 1371, 1387, 1390, 1409, 1409, 1424, 1481, 1486, 1492, 1498, 1511, 1520, 1668, 1768, 2694, 2936, 2975, 2986, 3019, 3030, 3042, 3042, 3062, 3070, 3073, 3073, 3092, 3093, 3095, 3130, 3505, 3592
Zero-point energy: 7.677 eV
Entropy at 298.15 K (vibrations below 60 cm^-1 counted as 60): 498.1 J/(mol K)
Rotational constants (GHz): 1.256, 0.294, 0.284

33
C11H18N2OS
C 1.8454 -0.5095 -0.4206
S 0.8588 -0.9613 -3.5560
C 0.5445 0.4721 -2.4534
H -1.6609 -1.4870 3.9268
C 0.3440 0.8109 1.2173
H 2.6792 0.5797 -2.1200
N 0.0521 -0.0937 2.3476
O -0.3793 2.3553 -3.6374
C 0.5751 1.6603 -3.3922
H -0.4940 1.4641 0.9435
H 1.5567 1.8413 -3.8658
H -1.9164 0.5480 2.8163
H 0.0145 -2.1952 1.7694
H 1.2335 1.4247 1.3691
H 1.7133 1.5507 -1.0221
H -2.1647 -0.2225 0.8936
C 1.7710 0.5742 -1.5135
C -0.8022 0.3637 -1.7165
H 1.9853 -1.4953 -0.8682
N -1.2182 -0.6702 4.3261
H -0.2682 -0.8376 -4.2688
C -0.9594 0.3148 3.3024
C 0.5197 -0.4218 0.2841
C -0.2276 -1.1938 1.4191
H -0.3432 -0.9736 4.7335
H 2.6956 -0.3077 0.2323
H -0.6031 1.2332 3.7709
H -2.1516 -1.9337 0.4437
C -1.5361 -1.0441 0.5530
C -0.6388 -0.6985 -0.6575
H -0.4056 -1.6443 -1.1550
H -1.5983 0.1601 -2.4329
H -1.0213 1.3367 -1.2687

NCN1CC[C@]1(C(=O)O)[N+](=O)[O-], C5H9N3O4:

Frequencies (harmonic, cm-1): 49, 77, 87, 145, 174, 194, 223, 257, 288, 312, 327, 398, 436, 500, 561, 664, 679, 759, 773, 809, 824, 896, 915, 959, 968, 1005, 1025, 1069, 1112, 1139, 1144, 1183, 1219, 1247, 1282, 1311, 1326, 1338, 1390, 1403, 1420, 1477, 1493, 1503, 1537, 1618, 1652, 1827, 3022, 3048, 3076, 3100, 3118, 3127, 3186, 3509, 3593
Zero-point energy: 4.449 eV
Entropy at 298.15 K (vibrations below 60 cm^-1 counted as 60): 437.9 J/(mol K)
Rotational constants (GHz): 1.284, 0.884, 0.786

21
C5H9N3O4
O 2.3940 1.7139 1.3388
N 0.5274 -0.6061 -0.0834
H 0.5240 1.9681 -1.5880
H 1.4431 -0.8631 -2.0199
C 1.0392 1.1566 -1.0861
H -2.2885 -2.1160 0.5824
O -1.9508 1.0350 0.2606
C 0.4884 0.7852 0.3002
H -0.2592 -0.3246 -2.0719
O 1.0858 0.4202 2.4949
O -0.7043 2.6463 1.1444
H 0.2001 -2.6085 0.1628
C -0.7999 1.5596 0.6455
C -0.2816 -1.6678 0.4330
C 0.6774 -0.2825 -1.5091
H -1.7652 -2.0453 -0.9563
N 1.4125 1.0139 1.4771
H 2.1056 1.3485 -1.0430
H -0.2864 -1.5824 1.5175
H -1.8864 0.0628 0.0466
N -1.6751 -1.6137 -0.0461

NCN1CCC[C@]1(CCO)C(F)(F)F, C8H15F3N2O:

Frequencies (harmonic, cm-1): 54, 73, 94, 118, 134, 156, 175, 200, 232, 257, 264, 296, 306, 326, 362, 448, 466, 514, 567, 574, 606, 639, 660, 666, 742, 798, 815, 832, 890, 918, 934, 955, 964, 997, 1046, 1068, 1083, 1112, 1133, 1152, 1164, 1195, 1209, 1215, 1218, 1250, 1261, 1271, 1296, 1304, 1327, 1346, 1359, 1372, 1393, 1402, 1415, 1441, 1476, 1491, 1500, 1504, 1517, 1535, 1551, 1664, 3009, 3038, 3042, 3053, 3082, 3082, 3086, 3090, 3092, 3103, 3125, 3145, 3545, 3635, 3636
Zero-point energy: 6.637 eV
Entropy at 298.15 K (vibrations below 60 cm^-1 counted as 60): 486.1 J/(mol K)
Rotational constants (GHz): 0.814, 0.654, 0.594

29
C8H15F3N2O
H 2.6565 -1.1042 2.2349
C 0.9173 -1.2700 1.0123
H -0.3242 0.2872 -2.9942
H 0.9919 -1.4529 -2.0182
H -1.4621 1.5384 -1.4239
C -1.1200 1.1286 1.1531
H -0.8782 0.5156 2.0213
H 1.4160 1.1329 1.1389
O 2.0563 0.7674 1.7674
H -3.0423 1.8117 1.2710
C 0.3600 0.6475 -2.2306
H -0.0105 2.4816 -1.0752
C -1.0601 -1.5476 -0.4471
H 2.0018 -0.2879 -1.1771
H -2.9549 0.2020 1.0028
N -0.2040 0.7543 0.0860
C 0.9775 -0.5231 -1.4541
H -0.8846 2.1618 1.4134
H 1.1293 1.2354 -2.7253
H 2.9458 -0.6624 0.5631
H 1.1355 -2.3107 0.7648
C -0.4019 1.4681 -1.1812
C 0.1518 -0.6439 -0.1655
F -0.6827 -2.7810 -0.8132
N -2.5297 1.0905 0.7871
F -1.8403 -1.6998 0.6390
H 0.2709 -1.2850 1.8903
F -1.8395 -1.0725 -1.4221
C 2.2243 -0.5820 1.3822

NCN1CCC[C@]2(NN)SCN[C@H]12, C7H17N5S:

Frequencies (harmonic, cm-1): 56, 87, 151, 164, 187, 214, 215, 246, 261, 305, 336, 366, 379, 398, 430, 451, 484, 529, 542, 584, 614, 702, 716, 802, 812, 850, 888, 895, 908, 936, 948, 957, 972, 1025, 1032, 1072, 1087, 1135, 1138, 1146, 1151, 1158, 1181, 1212, 1243, 1264, 1276, 1285, 1300, 1322, 1327, 1348, 1358, 1366, 1386, 1392, 1417, 1441, 1464, 1483, 1494, 1498, 1501, 1517, 1519, 1673, 1687, 2931, 2972, 2987, 3047, 3059, 3071, 3088, 3096, 3102, 3115, 3149, 3402, 3489, 3507, 3527, 3569, 3592
Zero-point energy: 7.252 eV
Entropy at 298.15 K (vibrations below 60 cm^-1 counted as 60): 458.0 J/(mol K)
Rotational constants (GHz): 0.956, 0.647, 0.505

30
C7H17N5S
H -1.2444 1.4648 -1.3360
C -0.2817 1.2763 1.4608
H 0.5168 3.0517 0.5578
H 0.7489 1.1215 1.8034
H -1.7626 -2.5067 1.0027
H -1.6030 -1.1439 -1.0736
N -0.8563 0.0287 0.9463
H -0.5592 -2.3798 -2.7358
H 0.8694 -1.0730 0.4243
H -1.2356 2.9483 0.4793
C -0.3162 2.3697 0.3928
H -1.4771 -0.3158 2.8866
H 2.9898 -0.6776 0.0485
N 2.9957 -0.0403 -0.7350
C -1.1103 -0.9120 2.0530
H -2.9589 -1.5581 1.5638
S 0.6150 -0.2620 -2.6875
N 1.9536 0.9037 -0.5543
H -0.1660 -1.3774 2.3675
H 0.1225 2.4822 -1.7414
N -2.0622 -1.9621 1.8004
N -0.7167 -1.5647 -0.8115
C 0.0446 -1.8648 -1.9953
H 2.8296 -0.5723 -1.5884
H 2.2380 1.7448 -1.0382
H -0.8742 1.5780 2.3225
C 0.6269 0.5187 -1.0124
C 0.0180 -0.5607 -0.0539
H 0.9050 -2.4790 -1.7363
C -0.2494 1.7618 -1.0099

NCN1CCC[C@]2(NN)SCN[C@@H]12, C7H17N5S:

Frequencies (harmonic, cm-1): 77, 93, 107, 133, 163, 202, 217, 256, 280, 297, 309, 344, 355, 396, 415, 475, 483, 526, 538, 610, 635, 695, 713, 770, 820, 849, 860, 888, 899, 909, 941, 947, 977, 1011, 1036, 1051, 1064, 1083, 1125, 1143, 1158, 1168, 1180, 1209, 1236, 1244, 1284, 1296, 1305, 1322, 1329, 1357, 1366, 1378, 1387, 1391, 1408, 1427, 1471, 1479, 1495, 1498, 1506, 1514, 1517, 1652, 1672, 2938, 2971, 3047, 3052, 3056, 3078, 3079, 3092, 3104, 3114, 3147, 3398, 3504, 3520, 3548, 3564, 3612
Zero-point energy: 7.238 eV
Entropy at 298.15 K (vibrations below 60 cm^-1 counted as 60): 462.0 J/(mol K)
Rotational constants (GHz): 1.018, 0.647, 0.491

30
C7H17N5S
H -2.2874 -1.4665 2.6040
C -0.9302 1.5627 1.3775
N 1.4163 1.5966 -2.3235
N -1.9595 -2.0525 1.8489
C -0.1060 0.4274 1.9903
C 1.5623 -2.2454 -0.3933
N 0.7582 -1.3420 -1.1901
H -1.9730 1.2550 1.3235
H -0.8687 2.4478 2.0124
C -0.1072 -0.7275 0.9999
H -0.1660 0.3072 -2.9189
H 1.4487 0.2381 -0.0826
H 2.0224 0.8144 -2.5302
C 0.4711 -0.2072 -0.3304
C -0.4468 1.9343 -0.0200
H -0.1094 -1.7904 -1.4609
H 1.4275 -3.2735 -0.7138
H 0.5494 2.3946 0.0416
H -1.5639 -1.7105 -0.0467
H 1.5472 2.2852 -3.0494
H -0.5211 0.1224 2.9517
N -0.4038 0.7748 -0.9222
H 2.6122 -1.9732 -0.4679
N -1.4670 -1.2066 0.8224
C 0.0251 1.1548 -2.2616
H 0.9242 0.7420 2.1645
H -1.2052 -2.6389 2.2049
S 1.0908 -2.0684 1.4026
H -0.6160 1.9780 -2.5737
H -1.1243 2.6671 -0.4590

NCN1CCCC[C@H](C(=O)OCOC(F)(F)F)[C@H]1O, C10H17F3N2O4:

Frequencies (harmonic, cm-1): 15, 19, 29, 43, 58, 89, 111, 127, 144, 178, 190, 223, 234, 253, 267, 291, 296, 350, 368, 370, 418, 449, 478, 498, 543, 558, 608, 622, 643, 652, 672, 698, 736, 751, 797, 815, 860, 873, 884, 891, 946, 963, 976, 990, 1004, 1042, 1051, 1067, 1092, 1107, 1128, 1131, 1167, 1169, 1182, 1190, 1206, 1217, 1257, 1268, 1275, 1299, 1306, 1319, 1325, 1330, 1354, 1366, 1374, 1380, 1395, 1409, 1418, 1426, 1441, 1460, 1483, 1487, 1502, 1506, 1511, 1516, 1518, 1651, 1818, 2974, 3028, 3037, 3040, 3044, 3052, 3061, 3075, 3092, 3098, 3100, 3116, 3122, 3198, 3508, 3595, 3689
Zero-point energy: 7.994 eV
Entropy at 298.15 K (vibrations below 60 cm^-1 counted as 60): 583.3 J/(mol K)
Rotational constants (GHz): 0.845, 0.167, 0.154

36
C10H17F3N2O4
O 0.1722 2.4270 0.3308
C 1.1147 0.7483 2.5089
H -1.0117 0.7564 2.2725
N 1.6424 0.7080 1.1482
H -1.3411 -1.6795 2.1544
H 1.0253 1.7757 2.8855
H 3.7181 3.2102 0.7624
C -0.4124 0.1895 -0.1735
C -0.3555 -1.2690 1.9290
H 1.8435 0.2297 3.1372
H -1.6660 0.0214 -3.9157
H -3.3099 -0.4621 -3.3497
O -1.8665 -1.9289 -3.5487
H 2.9113 3.0723 2.1639
C -0.1761 -1.2145 0.3990
C 2.9401 1.3282 1.0525
H 3.3504 1.1128 0.0669
C -0.6387 0.0578 -1.6563
H -1.3260 0.6109 0.2428
H -0.4456 -0.0607 3.7023
C -2.7216 -2.8928 -3.1635
H 0.9250 3.0124 0.4975
H 0.3737 -1.9647 2.3479
F -2.8588 -2.9676 -1.8388
N 2.8996 2.7988 1.1903
H 3.5845 0.8602 1.8003
C -0.2423 0.0768 2.6390
H 1.3679 1.1843 -0.8036
F -3.9478 -2.7140 -3.6672
C -2.2395 -0.5958 -3.2353
H 0.8318 -1.5190 0.1234
H -0.8702 -1.9120 -0.0709
C 0.7522 1.1517 0.0990
F -2.2563 -4.0473 -3.5999
O -1.9409 -0.2839 -1.9011
O 0.1743 0.1793 -2.5295